Conformers (computed, gas phase, atoms numbered as in the SMILES, hydrogens last, ±0.004 eV)

**Br[C@@H]1CCN(Cc2ccccc2)C1**

conformer: shape, energy above the lowest (eV)
1: C4-N5-C6-C7 64°; N5-C6-C7-C8 -125°, 0.000
2: C4-N5-C6-C7 175°; N5-C6-C7-C8 123°, 0.001
3: C4-N5-C6-C7 -65°; N5-C6-C7-C8 128°, 0.020
4: C4-N5-C6-C7 -61°; N5-C6-C7-C8 90°, 0.046
5: C4-N5-C6-C7 61°; N5-C6-C7-C8 88°, 0.072

**Br[C@@H]1CCNC1**

1: differs in other angles, 0.000
2: differs in other angles, 0.059
3: differs in other angles, 0.112

**BrN1CC[C@@H](Cc2ccccc2)C1**

1: C4-C5-C6-C7 -178°; C5-C6-C7-C8 -104°, 0.000
2: C4-C5-C6-C7 -62°; C5-C6-C7-C8 108°, 0.010
3: C4-C5-C6-C7 -65°; C5-C6-C7-C8 110°, 0.041

**BrN1CCCC1**

1: differs in other angles, 0.000
2: differs in other angles, 0.014

**C#C[C@@H]1CCN(C#C)C1**

1: differs in other angles, 0.000
2: differs in other angles, 0.005
3: differs in other angles, 0.017

**C#C[C@@H]1CCN(C(=O)O)C1**

1: C5-N6-C7-O8 3°; N6-C7-O9-H17 -180°, 0.000
2: C5-N6-C7-O8 -179°; N6-C7-O9-H17 -179°, 0.003
3: C5-N6-C7-O8 -2°; N6-C7-O9-H17 180°, 0.014
4: C5-N6-C7-O8 2°; N6-C7-O9-H17 4°, 0.300
5: C5-N6-C7-O8 -176°; N6-C7-O9-H17 2°, 0.304